## Bonds broken and formed (computed, gas phase, 298.15 K, bond dissociation enthalpies in kJ/mol, ±1.8 kJ/mol)

C=C(C)C(C)=[N+]=[N-] + [H][H] -> C + C=C(C)C=[N+]=[N-]; broken C-C in C=C(C)C(C)=[N+]=[N-] 353.6, H-H in [H][H] 435.4; formed C-H in C 438.0, C-H in C=C(C)C=[N+]=[N-] 393.9; ΔH 789.0 - 831.9 = -42.9 kJ/mol

CC(=O)C(C)Cl + [H][H] -> CCC(C)=O + Cl; broken C-Cl in CC(=O)C(C)Cl 311.0, H-H in [H][H] 435.4; formed C-H in CCC(C)=O 382.6, Cl-H in Cl 431.1; ΔH 746.4 - 813.7 = -67.3 kJ/mol

CC(C)C1C=COC=C1 + Cl -> CC(C)(Cl)C1C=COC=C1 + [H][H]; broken C-H in CC(C)C1C=COC=C1 405.3, Cl-H in Cl 431.1; formed C-Cl in CC(C)(Cl)C1C=COC=C1 357.6, H-H in [H][H] 435.4; ΔH 836.4 - 793.0 = 43.4 kJ/mol